Conformers (computed, gas phase, atoms numbered as in the SMILES, hydrogens last, from a machine-learned potential, ±0.004 eV)

CC(C)c1ccc(C(=O)O)nn1:

| conformer | shape | relative energy (eV) |
| --- | --- | --- |
| 1 | C1-C2-C4-C5 -118°; C6-C7-C8-O9 0°; C7-C8-O10-H22 0°; hydrogen bond O10-H···N11 1.99 Å | 0.000 |
| 2 | C1-C2-C4-C5 -61°; C6-C7-C8-O9 0°; C7-C8-O10-H22 0°; hydrogen bond O10-H···N11 1.99 Å | 0.006 |
| 3 | C1-C2-C4-C5 119°; C6-C7-C8-O9 -1°; C7-C8-O10-H22 180° | 0.171 |

CC(C)c1ccc(C(C)(C)C)nn1:

| conformer | shape | relative energy (eV) |
| --- | --- | --- |
| 1 | C1-C2-C4-C5 -117°; C6-C7-C8-C9 -121° | 0.000 |
| 2 | C1-C2-C4-C5 61°; C6-C7-C8-C9 160° | 0.038 |

CC(C)c1ccc(C(N)=O)nn1:

| conformer | shape | relative energy (eV) |
| --- | --- | --- |
| 1 | C1-C2-C4-C5 -119°; C6-C7-C8-N9 180°; C7-C8-N9-H22 0° | 0.000 |
| 2 | C1-C2-C4-C5 -62°; C6-C7-C8-N9 -180°; C7-C8-N9-H22 -179° | 0.007 |

CC(C)c1ccc(Cc2ccccc2)nn1:

| conformer | shape | relative energy (eV) |
| --- | --- | --- |
| 1 | C1-C2-C4-C5 -120°; C6-C7-C8-C9 -63°; C7-C8-C9-C10 -64° | 0.000 |
| 2 | C1-C2-C4-C5 -121°; C6-C7-C8-C9 -83°; C7-C8-C9-C10 118° | 0.001 |
| 3 | C1-C2-C4-C5 -118°; C6-C7-C8-C9 -46°; C7-C8-C9-C10 112° | 0.004 |
| 4 | C1-C2-C4-C5 -56°; C6-C7-C8-C9 -50°; C7-C8-C9-C10 -65° | 0.010 |

CC(C)c1ccc(Cl)nn1:

| conformer | shape | relative energy (eV) |
| --- | --- | --- |
| 1 | C1-C2-C4-C5 -118° | 0.000 |
| 2 | C1-C2-C4-C5 -62° | 0.004 |

CC(C)c1ccc(S(C)(=O)=O)nn1:

| conformer | shape | relative energy (eV) |
| --- | --- | --- |
| 1 | C1-C2-C4-C5 110°; C6-C7-S8-C9 -143° | 0.000 |
| 2 | C1-C2-C4-C5 62°; C6-C7-S8-C9 145° | 0.005 |
| 3 | C1-C2-C4-C5 76°; C6-C7-S8-C9 -144° | 0.009 |
| 4 | C1-C2-C4-C5 97°; C6-C7-S8-C9 -145° | 0.014 |